Computed forces (±0.014 nN), one bond to hydrogen stretched or pressed. Atoms in the order of the SMILES, hydrogens last

| molecule | bond | relaxed length (pm) | length (pm) | force on H, away from its neighbour (nN) | energy above the relaxed shape (zJ) |
| --- | --- | --- | --- | --- | --- |
| CC(C)(C)COC(=O)OCCO | C10–H25 | 108.9 | 141.6 | -7.188 | 159 |